Bond dissociation enthalpy by substituent, computed (isolated molecules, 298.15 K, ±1.7 kJ/mol)

substituent: molecule | product | bond dissociation enthalpy (kJ/mol)
- trimethylsilyl: C=CPC[Si](C)(C)C | C=C[P]C[Si](C)(C)C + [H] | 312.4
- carbamoyl: C=CPCC(N)=O | C=C[P]CC(N)=O + [H] | 317.6
- H: C=CPC | C=C[P]C + [H] | 317.7
- mercapto: C=CPCS | C=C[P]CS + [H] | 318.4
- 2-hydroxyethyl: C=CPCCCO | C=C[P]CCCO + [H] | 319.8
- phenyl: C=CPCc1ccccc1 | C=C[P]Cc1ccccc1 + [H] | 321.8
- ethynyl: C#CCPC=C | C#CC[P]C=C + [H] | 322.2
- trifluoromethoxy: C=CPCOC(F)(F)F | C=C[P]COC(F)(F)F + [H] | 326.7